**Tautomers, calculated (isolated molecules, 298.15 K, ±1.5 kJ/mol)**

tautomer A	tautomer B	ΔH (A to B) (kJ/mol)	ΔG (A to B) (kJ/mol)
C#CCC(O)=CC#N	C#CCC(=O)CC#N	-9	-12
C#CC=C(O)CC#N	C#CCC(=O)CC#N	-7	-10
CSCC(=CO)C1CO1	CSCC(C=O)C1CO1	-18	-22
CC(C)c1cnc[nH]1	CC(C)c1c[nH]cn1	-5	-4